## Conformers, computed (isolated molecules, atoms numbered as in the SMILES, hydrogens last, ±0.004 eV)

### COc1ccc([C@@H]2CC[C@H](CCO)C2=O)cc1

| conformer | shape | energy above the lowest (eV) |
| --- | --- | --- |
| 1 | C1-O2-C3-C4 1°; C5-C6-C7-C8 81°; C9-C10-C11-C12 -179°; C10-C11-C12-O13 77°; C11-C12-O13-H33 -75°; hydrogen bond O13-H···O15 1.98 Å | 0.000 |
| 2 | C1-O2-C3-C4 -180°; C5-C6-C7-C8 -60°; C9-C10-C11-C12 169°; C10-C11-C12-O13 78°; C11-C12-O13-H33 -58°; hydrogen bond O13-H···O15 1.87 Å | 0.002 |
| 3 | C1-O2-C3-C4 -180°; C5-C6-C7-C8 77°; C9-C10-C11-C12 -178°; C10-C11-C12-O13 78°; C11-C12-O13-H33 -75°; hydrogen bond O13-H···O15 1.99 Å | 0.004 |
| 4 | C1-O2-C3-C4 179°; C5-C6-C7-C8 107°; C9-C10-C11-C12 170°; C10-C11-C12-O13 79°; C11-C12-O13-H33 -57°; hydrogen bond O13-H···O15 1.87 Å | 0.024 |
| 5 | C1-O2-C3-C4 179°; C5-C6-C7-C8 0°; C9-C10-C11-C12 169°; C10-C11-C12-O13 77°; C11-C12-O13-H33 -60°; hydrogen bond O13-H···O15 1.93 Å | 0.044 |

### COc1ccc([C@@H]2CC[C@@H](CF)C2=O)cc1

| conformer | shape | energy above the lowest (eV) |
| --- | --- | --- |
| 1 | C1-O2-C3-C4 180°; C5-C6-C7-C8 65°; C9-C10-C11-F12 54° | 0.000 |
| 2 | C1-O2-C3-C4 1°; C5-C6-C7-C8 -177°; C9-C10-C11-F12 56° | 0.004 |
| 3 | C1-O2-C3-C4 -2°; C5-C6-C7-C8 0°; C9-C10-C11-F12 55° | 0.004 |
| 4 | C1-O2-C3-C4 2°; C5-C6-C7-C8 81°; C9-C10-C11-F12 56° | 0.007 |
| 5 | C1-O2-C3-C4 180°; C5-C6-C7-C8 1°; C9-C10-C11-F12 -65° | 0.024 |